A distorted molecule, calculated forces (eV/Å, ±0.009) and positions (Å). Atoms in the order of the SMILES, hydrogens last

**C#CCc1ccc(OC(C)=O)o1**

Energy above the relaxed shape: 0.567 eV

atom Fx Fy Fz x y z
C1 -1.282 5.796 3.093 -1.420 4.703 -0.117
C2 1.251 -7.174 -3.862 -1.169 3.707 -0.638
C3 0.111 2.004 0.871 -0.914 2.367 -1.344
C4 -0.435 0.052 -1.639 -0.446 1.365 -0.340
C5 0.340 -2.301 -0.741 -0.247 1.348 0.984
C6 0.104 1.084 0.025 0.157 -0.029 1.298
C7 0.643 -2.790 0.306 0.182 -0.632 0.090
O8 -0.491 2.143 0.046 0.470 -1.947 -0.350
C9 -0.295 -2.178 -3.156 0.956 -2.821 0.551
C10 -1.277 1.503 0.354 1.203 -4.165 -0.185
O11 0.569 0.524 3.002 1.125 -2.599 1.680
O12 -0.304 1.298 0.678 -0.174 0.122 -0.936
H13 0.044 -0.348 -0.210 -1.612 5.631 0.382
H14 0.360 0.143 0.388 -1.812 2.036 -1.893
H15 -0.259 -0.194 0.076 -0.116 2.557 -2.075
H16 -0.203 1.178 0.862 -0.395 2.121 1.661
H17 -0.133 -0.168 -0.330 0.455 -0.394 2.267
H18 0.383 -0.707 0.570 1.655 -4.840 0.491
H19 0.364 0.107 0.251 0.242 -4.545 -0.564
H20 0.509 0.028 -0.585 1.825 -3.967 -1.027